## Computed enthalpies of homolysis of c1cc2c([nH]1)CCCC2 (gas phase, 298.15 K, ±0.5 kcal/mol)

| bond | radicals formed | enthalpy of homolysis (kcal/mol) |
| --- | --- | --- |
| C-H | [CH]1CCCc2cc[nH]c21 + [H] (hydrogen atom) | 84.7 |
| C-H | [CH]1CCCc2[nH]ccc21 + [H] (hydrogen atom) | 87.9 |
| N-H | C1=CC2=C(CCCC2)[N]1 + [H] (hydrogen atom) | 90.3 |
| C-H | [CH]1CCc2[nH]ccc2C1 + [H] (hydrogen atom) | 99.0 |
| C-H | [CH]1CCc2cc[nH]c2C1 + [H] (hydrogen atom) | 99.1 |
| C-H | [c]1c[nH]c2c1CCCC2 + [H] (hydrogen atom) | 118.9 |
| C-H | [c]1cc2c([nH]1)CCCC2 + [H] (hydrogen atom) | 119.4 |